**Calculated electron affinities of radicals (isolated molecules, 298.15 K, ±0.5 kcal/mol)**

{"radical": "C[C](O)C(=O)OCC(C)=O", "anion": "CC(=O)COC(=O)[C-](C)O", "electron_affinity_kcal_per_mol": 34.6}
{"radical": "C=CCOC(=O)[C](O)SC", "anion": "C=CCOC(=O)[C-](O)SC", "electron_affinity_kcal_per_mol": 34.6}
{"radical": "CC(=O)C(O)C(=O)O[CH]C(N)=O", "anion": "CC(=O)C(O)C(=O)O[CH-]C(N)=O", "electron_affinity_kcal_per_mol": 49.8}
{"radical": "CC(=O)[CH]OC(=O)C(C)O", "anion": "CC(=O)[CH-]OC(=O)C(C)O", "electron_affinity_kcal_per_mol": 50.9}
{"radical": "CC(=O)[C](O)C(=O)OCN(C)C", "anion": "CC(=O)[C-](O)C(=O)OCN(C)C", "electron_affinity_kcal_per_mol": 51.9}
{"radical": "[CH2]C(=O)COC(=O)C(C)O", "anion": "[CH2-]C(=O)COC(=O)C(C)O", "electron_affinity_kcal_per_mol": 54.3}
{"radical": "CC(=O)C(O)C(=O)O[CH]C(=O)O", "anion": "CC(=O)C(O)C(=O)O[CH-]C(=O)O", "electron_affinity_kcal_per_mol": 55.0}
{"radical": "CC(=O)[CH]OC(=O)C(O)C(C)=O", "anion": "CC(=O)[CH-]OC(=O)C(O)C(C)=O", "electron_affinity_kcal_per_mol": 55.3}
{"radical": "C=CCOC(=O)[C](O)S(C)(=O)=O", "anion": "C=CCOC(=O)[C-](O)S(C)(=O)=O", "electron_affinity_kcal_per_mol": 57.1}
{"radical": "CC(=O)COC(=O)[C](O)C(C)=O", "anion": "CC(=O)COC(=O)[C-](O)C(C)=O", "electron_affinity_kcal_per_mol": 58.3}
{"radical": "CC(=O)[C](O)C(=O)OCC=O", "anion": "CC(=O)[C-](O)C(=O)OCC=O", "electron_affinity_kcal_per_mol": 58.3}
{"radical": "[CH2]C(=O)C(O)C(=O)OCN(C)C", "anion": "[CH2-]C(=O)C(O)C(=O)OCN(C)C", "electron_affinity_kcal_per_mol": 59.1}
{"radical": "[CH2]C(=O)COC(=O)C(O)C(C)=O", "anion": "[CH2-]C(=O)COC(=O)C(O)C(C)=O", "electron_affinity_kcal_per_mol": 59.7}
{"radical": "CC(=O)COC(=O)[C](O)C(=O)O", "anion": "CC(=O)COC(=O)[C-](O)C(=O)O", "electron_affinity_kcal_per_mol": 60.0}
{"radical": "CC(=O)COC(=O)[C](O)C#N", "anion": "CC(=O)COC(=O)[C-](O)C#N", "electron_affinity_kcal_per_mol": 60.0}
{"radical": "[CH2]C(=O)C(O)C(=O)OCC(=O)O", "anion": "[CH2-]C(=O)C(O)C(=O)OCC(=O)O", "electron_affinity_kcal_per_mol": 60.1}
{"radical": "CC(=O)C(O)C(=O)O[CH]S(C)(=O)=O", "anion": "CC(=O)C(O)C(=O)O[CH-]S(C)(=O)=O", "electron_affinity_kcal_per_mol": 60.9}
{"radical": "CC(=O)[C](O)C(=O)OCC(N)=O", "anion": "CC(=O)[C-](O)C(=O)OCC(N)=O", "electron_affinity_kcal_per_mol": 61.8}
{"radical": "CC(=O)[C](O)C(=O)OC[N+](=O)[O-]", "anion": "CC(=O)[C-](O)C(=O)OC[N+](=O)[O-]", "electron_affinity_kcal_per_mol": 62.5}
{"radical": "[CH2]S(=O)(=O)C(O)C(=O)OCC=C", "anion": "C=CCOC(=O)C(O)S([CH2-])(=O)=O", "electron_affinity_kcal_per_mol": 62.7}
{"radical": "CC(=O)C(O)C(=O)O[CH]C=O", "anion": "CC(=O)C(O)C(=O)O[CH-]C=O", "electron_affinity_kcal_per_mol": 62.7}
{"radical": "[CH2]C(=O)C(O)C(=O)OCC=O", "anion": "[CH2-]C(=O)C(O)C(=O)OCC=O", "electron_affinity_kcal_per_mol": 62.8}
{"radical": "[CH2]C(=O)C(O)C(=O)OCC(C)=O", "anion": "[CH2-]C(=O)C(O)C(=O)OCC(C)=O", "electron_affinity_kcal_per_mol": 63.2}
{"radical": "CC(=O)C([O])C(=O)OCN(C)C", "anion": "CC(=O)C([O-])C(=O)OCN(C)C", "electron_affinity_kcal_per_mol": 63.4}
{"radical": "CC(=O)COC(=O)C(C)[O]", "anion": "CC(=O)COC(=O)C(C)[O-]", "electron_affinity_kcal_per_mol": 63.7}
{"radical": "[CH2]C(=O)C(O)C(=O)OC[N+](=O)[O-]", "anion": "[CH2-]C(=O)C(O)C(=O)OC[N+](=O)[O-]", "electron_affinity_kcal_per_mol": 63.7}
{"radical": "CC(=O)[C](O)C(=O)OCS(C)(=O)=O", "anion": "CC(=O)[C-](O)C(=O)OCS(C)(=O)=O", "electron_affinity_kcal_per_mol": 64.7}
{"radical": "[CH2]S(=O)(=O)COC(=O)C(O)C(C)=O", "anion": "[CH2-]S(=O)(=O)COC(=O)C(O)C(C)=O", "electron_affinity_kcal_per_mol": 65.8}
{"radical": "CC(=O)[CH]OC(=O)C(O)C#N", "anion": "CC(=O)[CH-]OC(=O)C(O)C#N", "electron_affinity_kcal_per_mol": 66.2}
{"radical": "CC(=O)[C](O)C(=O)OCC(=O)O", "anion": "CC(=O)[C-](O)C(=O)OCC(=O)O", "electron_affinity_kcal_per_mol": 66.6}
{"radical": "CC(=O)COC(=O)C([O])C(C)=O", "anion": "CC(=O)COC(=O)C([O-])C(C)=O", "electron_affinity_kcal_per_mol": 67.6}
{"radical": "[CH2]C(=O)C(O)C(=O)OCC(N)=O", "anion": "[CH2-]C(=O)C(O)C(=O)OCC(N)=O", "electron_affinity_kcal_per_mol": 68.2}
{"radical": "CC(=O)C([O])C(=O)OCC=O", "anion": "CC(=O)C([O-])C(=O)OCC=O", "electron_affinity_kcal_per_mol": 68.8}
{"radical": "[CH2]C(=O)C(O)C(=O)OCS(C)(=O)=O", "anion": "[CH2-]C(=O)C(O)C(=O)OCS(C)(=O)=O", "electron_affinity_kcal_per_mol": 69.1}
{"radical": "CC(=O)C([O])C(=O)OC[N+](=O)[O-]", "anion": "CC(=O)C([O-])C(=O)OC[N+](=O)[O-]", "electron_affinity_kcal_per_mol": 70.1}
{"radical": "CC(=O)C([O])C(=O)OCS(C)(=O)=O", "anion": "CC(=O)C([O-])C(=O)OCS(C)(=O)=O", "electron_affinity_kcal_per_mol": 70.4}
{"radical": "CC(=O)C([O])C(=O)OCC(N)=O", "anion": "CC(=O)C([O-])C(=O)OCC(N)=O", "electron_affinity_kcal_per_mol": 73.4}
{"radical": "CC(=O)C([O])C(=O)OCC(=O)O", "anion": "CC(=O)C([O-])C(=O)OCC(=O)O", "electron_affinity_kcal_per_mol": 75.1}
{"radical": "CC(=O)COC(=O)C([O])C#N", "anion": "CC(=O)COC(=O)C([O-])C#N", "electron_affinity_kcal_per_mol": 83.8}
{"radical": "CC(=O)C(O)C(=O)OCC([NH])=O", "anion": "CC(=O)C(O)C(=O)OCC([NH-])=O", "electron_affinity_kcal_per_mol": 87.3}
{"radical": "CC(=O)C(O)C(=O)OCC([O])=O", "anion": "CC(=O)C(O)C(=O)OCC(=O)[O-]", "electron_affinity_kcal_per_mol": 99.4}
{"radical": "CC(=O)COC(=O)C(O)C([O])=O", "anion": "CC(=O)COC(=O)C(O)C(=O)[O-]", "electron_affinity_kcal_per_mol": 104.4}